Molecules relaxed and distorted: calculated positions (Å); atoms in the order of the SMILES, hydrogens last

## C=C[C@@H](SC)S/C=C/N

0.270 eV higher:
| atom | x (Å) | y (Å) | z (Å) |
| --- | --- | --- | --- |
| C1 | 1.210 | -1.831 | 0.945 |
| C2 | 0.362 | -0.909 | 1.456 |
| C3 | -0.797 | -0.406 | 0.704 |
| S4 | -2.287 | -0.472 | 1.758 |
| C5 | -3.526 | -0.079 | 0.556 |
| S6 | -0.533 | 1.343 | 0.210 |
| C7 | 0.649 | 1.099 | -1.136 |
| C8 | 1.923 | 1.217 | -0.917 |
| N9 | 2.908 | 1.016 | -1.827 |
| H10 | 2.108 | -2.143 | 1.539 |
| H11 | 1.094 | -2.183 | -0.066 |
| H12 | 0.518 | -0.482 | 2.438 |
| H13 | -0.964 | -0.963 | -0.214 |
| H14 | -3.607 | -0.811 | -0.247 |
| H15 | -4.474 | -0.087 | 1.097 |
| H16 | -3.349 | 0.946 | 0.117 |
| H17 | 0.188 | 0.902 | -2.081 |
| H18 | 2.282 | 1.424 | 0.084 |
| H19 | 3.739 | 1.503 | -1.694 |
| H20 | 2.634 | 1.004 | -2.823 |

Relaxed:
| atom | x (Å) | y (Å) | z (Å) |
| --- | --- | --- | --- |
| C1 | 1.215 | -1.809 | 0.969 |
| C2 | 0.356 | -0.919 | 1.465 |
| C3 | -0.814 | -0.401 | 0.707 |
| S4 | -2.280 | -0.479 | 1.757 |
| C5 | -3.548 | -0.069 | 0.546 |
| S6 | -0.521 | 1.345 | 0.208 |
| C7 | 0.609 | 1.115 | -1.107 |
| C8 | 1.933 | 1.209 | -0.902 |
| N9 | 2.909 | 0.999 | -1.855 |
| H10 | 2.073 | -2.137 | 1.537 |
| H11 | 1.079 | -2.227 | -0.019 |
| H12 | 0.508 | -0.491 | 2.450 |
| H13 | -0.981 | -0.986 | -0.199 |
| H14 | -3.577 | -0.816 | -0.244 |
| H15 | -4.496 | -0.074 | 1.077 |
| H16 | -3.372 | 0.917 | 0.123 |
| H17 | 0.214 | 0.900 | -2.093 |
| H18 | 2.304 | 1.419 | 0.092 |
| H19 | 3.782 | 1.472 | -1.703 |
| H20 | 2.606 | 1.030 | -2.813 |

## C=CN(CC#N)C(=O)O

Relaxed:
| atom | x (Å) | y (Å) | z (Å) |
| --- | --- | --- | --- |
| C1 | -0.780 | -0.435 | -1.927 |
| C2 | 0.298 | -0.119 | -1.210 |
| N3 | 0.273 | 0.260 | 0.140 |
| C4 | -0.993 | 0.407 | 0.820 |
| C5 | -1.625 | -0.886 | 1.121 |
| N6 | -2.133 | -1.897 | 1.356 |
| C7 | 1.405 | 0.473 | 0.885 |
| O8 | 1.404 | 0.786 | 2.051 |
| O9 | 2.527 | 0.301 | 0.162 |
| H10 | -1.781 | -0.466 | -1.523 |
| H11 | -0.653 | -0.697 | -2.964 |
| H12 | 1.286 | -0.130 | -1.640 |
| H13 | -0.812 | 0.935 | 1.752 |
| H14 | -1.671 | 0.993 | 0.199 |
| H15 | 3.250 | 0.476 | 0.775 |

0.516 eV higher:
| atom | x (Å) | y (Å) | z (Å) |
| --- | --- | --- | --- |
| C1 | -0.804 | -0.427 | -1.881 |
| C2 | 0.303 | -0.141 | -1.205 |
| N3 | 0.276 | 0.253 | 0.124 |
| C4 | -1.002 | 0.401 | 0.819 |
| C5 | -1.610 | -0.933 | 1.125 |
| N6 | -2.085 | -1.880 | 1.376 |
| C7 | 1.421 | 0.478 | 0.870 |
| O8 | 1.448 | 0.773 | 2.024 |
| O9 | 2.510 | 0.324 | 0.125 |
| H10 | -1.787 | -0.424 | -1.556 |
| H11 | -0.670 | -0.721 | -2.943 |
| H12 | 1.268 | -0.142 | -1.647 |
| H13 | -0.808 | 0.947 | 1.731 |
| H14 | -1.652 | 0.988 | 0.213 |
| H15 | 3.266 | 0.471 | 0.791 |

## O=C(/C=C(\O)CO)Cc1ccccc1

1.105 eV higher:
| atom | x (Å) | y (Å) | z (Å) |
| --- | --- | --- | --- |
| O1 | 0.472 | 0.721 | 2.715 |
| C2 | -0.190 | 0.475 | 1.698 |
| C3 | -0.297 | 1.415 | 0.607 |
| C4 | 0.336 | 2.614 | 0.675 |
| O5 | 1.068 | 2.995 | 1.713 |
| C6 | 0.296 | 3.653 | -0.407 |
| O7 | -0.357 | 3.232 | -1.581 |
| C8 | -0.913 | -0.848 | 1.570 |
| C9 | -0.548 | -1.638 | 0.227 |
| C10 | 0.844 | -2.145 | 0.328 |
| C11 | 1.297 | -2.835 | -0.790 |
| C12 | 0.464 | -3.005 | -1.891 |
| C13 | -0.824 | -2.482 | -1.868 |
| C14 | -1.275 | -1.791 | -0.747 |
| H15 | -0.885 | 1.178 | -0.265 |
| H16 | 1.025 | 2.245 | 2.361 |
| H17 | -0.251 | 4.516 | -0.032 |
| H18 | 1.323 | 3.977 | -0.596 |
| H19 | 0.185 | 2.564 | -2.004 |
| H20 | -1.983 | -0.649 | 1.492 |
| H21 | -0.730 | -1.407 | 2.487 |
| H22 | 1.493 | -2.012 | 1.184 |
| H23 | 2.298 | -3.243 | -0.800 |
| H24 | 0.815 | -3.544 | -2.760 |
| H25 | -1.479 | -2.615 | -2.717 |
| H26 | -2.280 | -1.389 | -0.730 |

Relaxed:
| atom | x (Å) | y (Å) | z (Å) |
| --- | --- | --- | --- |
| O1 | 0.472 | 0.721 | 2.715 |
| C2 | -0.190 | 0.475 | 1.698 |
| C3 | -0.297 | 1.415 | 0.607 |
| C4 | 0.336 | 2.614 | 0.675 |
| O5 | 1.068 | 2.995 | 1.713 |
| C6 | 0.296 | 3.653 | -0.407 |
| O7 | -0.357 | 3.232 | -1.581 |
| C8 | -0.913 | -0.848 | 1.570 |
| C9 | -0.448 | -1.617 | 0.360 |
| C10 | 0.844 | -2.145 | 0.328 |
| C11 | 1.297 | -2.835 | -0.790 |
| C12 | 0.464 | -3.005 | -1.891 |
| C13 | -0.824 | -2.482 | -1.868 |
| C14 | -1.275 | -1.791 | -0.747 |
| H15 | -0.885 | 1.178 | -0.265 |
| H16 | 1.025 | 2.245 | 2.361 |
| H17 | -0.251 | 4.516 | -0.032 |
| H18 | 1.323 | 3.977 | -0.596 |
| H19 | 0.185 | 2.564 | -2.004 |
| H20 | -1.983 | -0.649 | 1.492 |
| H21 | -0.730 | -1.407 | 2.487 |
| H22 | 1.493 | -2.012 | 1.184 |
| H23 | 2.298 | -3.243 | -0.800 |
| H24 | 0.815 | -3.544 | -2.760 |
| H25 | -1.479 | -2.615 | -2.717 |
| H26 | -2.280 | -1.389 | -0.730 |

## CCCCSC

2.469 eV higher:
| atom | x (Å) | y (Å) | z (Å) |
| --- | --- | --- | --- |
| C1 | -1.556 | 1.833 | -1.069 |
| C2 | -1.007 | 0.372 | -1.273 |
| C3 | 0.136 | 0.264 | -0.366 |
| C4 | 0.937 | -1.101 | -0.427 |
| S5 | 2.327 | -1.243 | 0.661 |
| C6 | 1.520 | -1.290 | 2.278 |
| H7 | -2.134 | 2.021 | -0.058 |
| H8 | -2.511 | 1.854 | -1.858 |
| H9 | -1.074 | 2.695 | -1.417 |
| H10 | -0.698 | 0.330 | -2.320 |
| H11 | -1.757 | -0.403 | -0.977 |
| H12 | 1.008 | 1.123 | -0.472 |
| H13 | -0.245 | 0.459 | 0.830 |
| H14 | 0.056 | -1.680 | -0.128 |
| H15 | 1.306 | -1.188 | -1.441 |
| H16 | 0.795 | -2.146 | 2.311 |
| H17 | 2.253 | -1.472 | 3.080 |
| H18 | 1.191 | -0.448 | 2.556 |

Relaxed:
| atom | x (Å) | y (Å) | z (Å) |
| --- | --- | --- | --- |
| C1 | -1.699 | 1.809 | -1.132 |
| C2 | -1.020 | 0.451 | -1.229 |
| C3 | 0.155 | 0.324 | -0.269 |
| C4 | 0.840 | -1.029 | -0.378 |
| S5 | 2.281 | -1.238 | 0.690 |
| C6 | 1.467 | -1.311 | 2.294 |
| H7 | -2.084 | 1.980 | -0.126 |
| H8 | -2.533 | 1.891 | -1.828 |
| H9 | -0.994 | 2.610 | -1.358 |
| H10 | -0.668 | 0.287 | -2.251 |
| H11 | -1.744 | -0.340 | -1.022 |
| H12 | 0.886 | 1.109 | -0.470 |
| H13 | -0.198 | 0.479 | 0.753 |
| H14 | 0.136 | -1.838 | -0.170 |
| H15 | 1.216 | -1.179 | -1.391 |
| H16 | 0.718 | -2.101 | 2.304 |
| H17 | 2.234 | -1.545 | 3.027 |
| H18 | 1.007 | -0.361 | 2.557 |